## Calculated bond dissociation enthalpies (isolated molecules, 298.15 K, some bonds left out, ±1.9 kJ/mol)

### Oc1ccc(F)nn1

bond: radicals formed | bond dissociation enthalpy (kJ/mol)
- O-H: [O]c1ccc(F)nn1 + hydrogen atom, [H] | 415
- C-H: Oc1c[c]c(F)nn1 + hydrogen atom, [H] | 476
- C-H: Oc1[c]cc(F)nn1 + hydrogen atom, [H] | 476
- C-O: hydroxyl radical, [OH] + Fc1cc[c]nn1 | 485
- C-F: Oc1cc[c]nn1 + fluorine atom, [F] | 524

### O=CCC(=O)OCS

- C-S: [CH2]OC(=O)CC=O + sulfanyl radical, [SH] | 313
- C-C: formyl radical, [CH]=O + [CH2]C(=O)OCS | 324
- C-O: [O]C(=O)CC=O + [CH2]S | 354
- C-C: [CH2]C=O + O=[C]OCS | 356
- S-H: O=CCC(=O)OC[S] + hydrogen atom, [H] | 368
- C-H: O=[C]CC(=O)OCS + hydrogen atom, [H] | 376
- C-H: O=C[CH]C(=O)OCS + hydrogen atom, [H] | 389
- C-H: O=CCC(=O)O[CH]S + hydrogen atom, [H] | 411
- C-O: O=[C]CC=O + [O]CS | 416

### CN(C)C1CN1Cl

- Cl-N: CN(C)C1C[N]1 + chlorine atom, [Cl] | 241
- C-N: methyl radical, [CH3] + C[N]C1CN1Cl | 327
- C-H: [CH2]N(C)C1CN1Cl + hydrogen atom, [H] | 391

### Oc1cnccc1Br

- C-Br: Oc1[c]ccnc1 + bromine atom, [Br] | 348
- O-H: [O]c1cnccc1Br + hydrogen atom, [H] | 376
- C-H: Oc1[c]nccc1Br + hydrogen atom, [H] | 452
- C-H: Oc1cn[c]cc1Br + hydrogen atom, [H] | 454
- C-O: hydroxyl radical, [OH] + Brc1[c]cncc1 | 476
- C-H: Oc1cnc[c]c1Br + hydrogen atom, [H] | 476